Heats of reaction (computed, gas phase, 298.15 K, ±2 to 6 kJ/mol):

reaction: type; ΔH (kJ/mol); Gibbs energy of reaction (kJ/mol)
O=C(Nc1cc2nonc2cn1)NC12CCCCCC1OCCC2 + ClCl = O=C(Nc1cc2nonc2cn1)NC12CCCCCC1OCCC2Cl + Cl: chlorination of a saturated carbon; -111.7; -108.0
O=C(Nc1cc2nonc2cn1)NC12CCCCCC1OCCC2 + O[N+](=O)[O-] = O=C(Nc1ncc2nonc2c1[N+](=O)[O-])NC12CCCCCC1OCCC2 + O: nitration of the aromatic ring with nitric acid; -77.5; -69.0
O=C(Nc1cc2nonc2cn1)NC12CCCCCC1OCCC2 + O[N+](=O)[O-] = O=C(Nc1cc2nonc2c([N+](=O)[O-])n1)NC12CCCCCC1OCCC2 + O: nitration of the aromatic ring with nitric acid; -78.7; -73.2
O=C(Nc1cc2nonc2cn1)NC12CCCCCC1OCCC2 + ClCl = O=C(Nc1ncc2nonc2c1Cl)NC12CCCCCC1OCCC2 + Cl: chlorination of the aromatic ring; -101.4; -96.7
CC(=O)Nc1nc2ccc(C(C)(C)C)cc2[nH]1 + C = CC + CC(=O)Nc1nc2ccc(C(C)C)cc2[nH]1: exchange of groups with methane; 15.9; 8.9
CC(=O)Nc1nc2ccc(C(C)(C)C)cc2[nH]1 + O[N+](=O)[O-] = CC(=O)Nc1nc2c([N+](=O)[O-])cc(C(C)(C)C)cc2[nH]1 + O: nitration of the aromatic ring with nitric acid; -115.9; -110.0
CC(=O)Nc1nc2ccc(C(C)(C)C)cc2[nH]1 + O[N+](=O)[O-] = CC(=O)Nc1nc2cc([N+](=O)[O-])c(C(C)(C)C)cc2[nH]1 + O: nitration of the aromatic ring with nitric acid; -99.8; -92.9
CC(=O)Nc1nc2ccc(C(C)(C)C)cc2[nH]1 + ClCl = CC(C)(C)c1ccc2nc(NC(=O)CCl)[nH]c2c1 + Cl: chlorination of a saturated carbon; -107.3; -101.9
N#CC1(N)CCC1 + [H][H] = CCC(C)(N)C#N: opening of the four-membered ring with hydrogen; -148.3; -117.3
N#CC1(N)CCC1 + C = C#N + CC1(N)CCC1: exchange of groups with methane; 31.5; 30.9
N#CC1(N)CCC1 + [H][H] = CCCC(N)C#N: opening of the four-membered ring with hydrogen; -132.7; -104.5
N#CC1(N)CCC1 + ClCl = N#CC1(N)CC(Cl)C1 + Cl: chlorination of a saturated carbon; -127.6; -125.6